Calculated geometry (isolated molecules, Å, at the energy minimum)

29
C12H16O
C -0.729 1.847 2.168
H -0.821 2.665 4.106
C -1.209 1.646 1.076
H 1.442 -2.996 -1.454
H 2.150 1.301 -3.194
H 1.742 -1.947 -0.055
H -1.720 0.615 -2.136
C -0.899 -2.049 0.354
C -0.212 -1.541 -0.933
H -0.664 -1.398 1.197
C -0.145 2.082 3.484
C -1.218 0.709 -1.181
H -0.747 -1.878 -1.823
H 2.124 3.197 -1.713
C 0.036 -3.279 0.308
H -2.738 1.921 -0.400
C 1.517 2.340 -1.467
H -1.973 -2.216 0.326
C 0.059 -0.059 -1.039
H 0.057 1.139 3.990
C 1.546 1.297 -2.298
O 0.889 0.116 -2.188
H 0.441 -3.643 1.249
C -1.787 1.440 -0.212
H -0.429 -4.109 -0.221
H 0.793 2.627 3.396
H 0.602 0.270 -0.147
C 0.975 -2.477 -0.621
H 0.916 2.380 -0.572

Structure: C=CO[C@@H](/C=C\C#CC)C1CCC1